Bond strengths (computed, isolated molecules, 298.15 K, some bonds left out, ±0.5 kcal/mol)

**C#CCN=C=S**

bond: radicals formed | bond dissociation enthalpy (kcal/mol)
C-N: C#C[CH2] + [N]=C=S | 58.6
C-H: C#C[CH]N=C=S + hydrogen atom, [H] | 81.2
C-C: [C]#C + [CH2]N=C=S | 111.6
C-H: [C]#CCN=C=S + hydrogen atom, [H] | 133.9

**NCCOC(=O)C(O)F**

C-C: [CH2]N + [CH2]OC(=O)C(O)F | 84.0
C-N: amino radical, [NH2] + [CH2]COC(=O)C(O)F | 87.0
C-H: N[CH]COC(=O)C(O)F + hydrogen atom, [H] | 88.9
C-C: NCCO[C]=O + O[CH]F | 90.3
C-H: NCCOC(=O)[C](O)F + hydrogen atom, [H] | 91.5
C-O: NCCOC(=O)[CH]F + hydroxyl radical, [OH] | 97.7
C-H: NC[CH]OC(=O)C(O)F + hydrogen atom, [H] | 99.0
N-H: [NH]CCOC(=O)C(O)F + hydrogen atom, [H] | 101.6
C-O: NCC[O] + O=[C]C(O)F | 102.2
C-F: NCCOC(=O)[CH]O + fluorine atom, [F] | 102.6
O-H: NCCOC(=O)C([O])F + hydrogen atom, [H] | 108.5

**FCC(Br)COC(F)(F)F**

C-Br: FC[CH]COC(F)(F)F + bromine atom, [Br] | 70.7
C-C: FC[CH]Br + [CH2]OC(F)(F)F | 89.2
C-C: [CH2]F + FC(F)(F)OC[CH]Br | 91.0
C-O: [CH2]C(Br)CF + [O]C(F)(F)F | 95.1
C-H: FCC(Br)[CH]OC(F)(F)F + hydrogen atom, [H] | 96.5
C-H: F[CH]C(Br)COC(F)(F)F + hydrogen atom, [H] | 97.8
C-H: FC[C](Br)COC(F)(F)F + hydrogen atom, [H] | 99.0
C-O: [O]CC(Br)CF + F[C](F)F | 103.9
C-F: fluorine atom, [F] + [CH2]C(Br)COC(F)(F)F | 109.7
C-F: FCC(Br)CO[C](F)F + fluorine atom, [F] | 128.2

**NCCc1cccc(-c2ccc(N)cc2)c1**

C-C: [CH2]N + [CH2]c1cccc(-c2ccc(N)cc2)c1 | 71.1
C-N: amino radical, [NH2] + [CH2]Cc1cccc(-c2ccc(N)cc2)c1 | 86.8
C-H: NC[CH]c1cccc(-c2ccc(N)cc2)c1 + hydrogen atom, [H] | 89.2
N-H: [NH]c1ccc(-c2cccc(CCN)c2)cc1 + hydrogen atom, [H] | 89.7
C-H: N[CH]Cc1cccc(-c2ccc(N)cc2)c1 + hydrogen atom, [H] | 92.0
N-H: [NH]CCc1cccc(-c2ccc(N)cc2)c1 + hydrogen atom, [H] | 100.5
C-C: [CH2]CN + Nc1ccc(-c2c[c]ccc2)cc1 | 103.8
C-N: NCCc1cccc(-c2cc[c]cc2)c1 + amino radical, [NH2] | 104.4
C-H: NCCc1[c]c(-c2ccc(N)cc2)ccc1 + hydrogen atom, [H] | 112.2
C-H: NCCc1cccc(-c2[c]cc(N)cc2)c1 + hydrogen atom, [H] | 112.3
C-H: NCCc1c[c]cc(-c2ccc(N)cc2)c1 + hydrogen atom, [H] | 112.3
C-H: NCCc1cc[c]c(-c2ccc(N)cc2)c1 + hydrogen atom, [H] | 112.6
C-H: NCCc1[c]ccc(-c2ccc(N)cc2)c1 + hydrogen atom, [H] | 113.0
C-H: NCCc1cccc(-c2c[c]c(N)cc2)c1 + hydrogen atom, [H] | 113.0
C-C: NCCc1c[c]ccc1 + Nc1cc[c]cc1 | 119.0

**CCc1cccc(-c2ccccc2)c1**

C-C: methyl radical, [CH3] + [CH2]c1cccc(-c2ccccc2)c1 | 77.6
C-H: C[CH]c1cccc(-c2ccccc2)c1 + hydrogen atom, [H] | 87.4
C-H: [CH2]Cc1cccc(-c2ccccc2)c1 + hydrogen atom, [H] | 101.8
C-C: ethyl radical, [CH2]C + [c]1cccc(-c2ccccc2)c1 | 102.2
C-H: CCc1[c]c(-c2ccccc2)ccc1 + hydrogen atom, [H] | 112.4
C-H: CCc1c[c]cc(-c2ccccc2)c1 + hydrogen atom, [H] | 112.5
C-H: CCc1cccc(-c2[c]cccc2)c1 + hydrogen atom, [H] | 112.5
C-H: CCc1cccc(-c2c[c]ccc2)c1 + hydrogen atom, [H] | 112.5
C-H: CCc1cc[c]c(-c2ccccc2)c1 + hydrogen atom, [H] | 112.8
C-H: CCc1[c]ccc(-c2ccccc2)c1 + hydrogen atom, [H] | 112.8
C-H: CCc1cccc(-c2cc[c]cc2)c1 + hydrogen atom, [H] | 112.9
C-C: CCc1c[c]ccc1 + phenyl radical, [c]1ccccc1 | 117.8

**Cc1cccc(C=CCC(C)(C)C)c1**

C-C: [CH2]C=Cc1cccc(C)c1 + tert-butyl radical, C[C](C)C | 68.0
C-H: Cc1cccc(C=C[CH]C(C)(C)C)c1 + hydrogen atom, [H] | 84.2
C-C: C[C](C)CC=Cc1cccc(C)c1 + methyl radical, [CH3] | 87.6
C-H: [CH2]c1cccc(C=CCC(C)(C)C)c1 + hydrogen atom, [H] | 89.5
C-C: [CH]=Cc1cccc(C)c1 + [CH2]C(C)(C)C | 101.6
C-H: [CH2]C(C)(C)CC=Cc1cccc(C)c1 + hydrogen atom, [H] | 102.5
C-C: methyl radical, [CH3] + CC(C)(C)CC=Cc1c[c]ccc1 | 103.0
C-H: Cc1cccc([C]=CCC(C)(C)C)c1 + hydrogen atom, [H] | 103.7
C-H: Cc1cccc(C=[C]CC(C)(C)C)c1 + hydrogen atom, [H] | 107.1
C-H: Cc1[c]c(C=CCC(C)(C)C)ccc1 + hydrogen atom, [H] | 111.9
C-H: Cc1cc[c]c(C=CCC(C)(C)C)c1 + hydrogen atom, [H] | 112.3
C-H: Cc1c[c]cc(C=CCC(C)(C)C)c1 + hydrogen atom, [H] | 112.4
C-H: Cc1[c]ccc(C=CCC(C)(C)C)c1 + hydrogen atom, [H] | 112.8
C-C: Cc1c[c]ccc1 + [CH]=CCC(C)(C)C | 116.7

**CC(=O)OCNc1cccc(-c2ccccc2)c1**

C-N: [CH2]OC(C)=O + [NH]c1cccc(-c2ccccc2)c1 | 78.4
C-O: CC([O])=O + [CH2]Nc1cccc(-c2ccccc2)c1 | 85.4
N-H: CC(=O)OC[N]c1cccc(-c2ccccc2)c1 + hydrogen atom, [H] | 92.7
C-C: methyl radical, [CH3] + O=[C]OCNc1cccc(-c2ccccc2)c1 | 93.9
C-H: CC(=O)O[CH]Nc1cccc(-c2ccccc2)c1 + hydrogen atom, [H] | 97.7
C-H: [CH2]C(=O)OCNc1cccc(-c2ccccc2)c1 + hydrogen atom, [H] | 98.6
C-O: acetyl radical, C[C]=O + [O]CNc1cccc(-c2ccccc2)c1 | 101.9
C-N: CC(=O)OC[NH] + [c]1cccc(-c2ccccc2)c1 | 104.4
C-H: CC(=O)OCNc1[c]c(-c2ccccc2)ccc1 + hydrogen atom, [H] | 112.3
C-H: CC(=O)OCNc1cccc(-c2c[c]ccc2)c1 + hydrogen atom, [H] | 112.5
C-H: CC(=O)OCNc1c[c]cc(-c2ccccc2)c1 + hydrogen atom, [H] | 112.6
C-H: CC(=O)OCNc1cccc(-c2[c]cccc2)c1 + hydrogen atom, [H] | 112.6
C-H: CC(=O)OCNc1[c]ccc(-c2ccccc2)c1 + hydrogen atom, [H] | 112.9
C-H: CC(=O)OCNc1cccc(-c2cc[c]cc2)c1 + hydrogen atom, [H] | 112.9
C-H: CC(=O)OCNc1cc[c]c(-c2ccccc2)c1 + hydrogen atom, [H] | 113.5
C-C: CC(=O)OCNc1c[c]ccc1 + phenyl radical, [c]1ccccc1 | 117.9

**NCc1cc(C(N)=O)[nH]n1**

C-N: amino radical, [NH2] + [CH2]c1cc(C(N)=O)[nH]n1 | 75.9
C-H: N[CH]c1cc(C(N)=O)[nH]n1 + hydrogen atom, [H] | 84.3
N-H: [NH]Cc1cc(C(N)=O)[nH]n1 + hydrogen atom, [H] | 100.0
C-N: NCc1cc([C]=O)[nH]n1 + amino radical, [NH2] | 101.1
C-C: [CH2]N + NC(=O)c1c[c]n[nH]1 | 102.0
N-H: NCC1=N[N]C(C(N)=O)=C1 + hydrogen atom, [H] | 104.9
C-C: NCc1c[c][nH]n1 + N[C]=O | 109.5
N-H: [NH]C(=O)c1cc(CN)n[nH]1 + hydrogen atom, [H] | 112.6
C-H: NCc1[c]c(C(N)=O)[nH]n1 + hydrogen atom, [H] | 120.3